Conformers (calculated, gas phase, atoms numbered as in the SMILES, hydrogens last, from a machine-learned potential, ±0.1 kcal/mol):

**C#C[C@H]1CN[C@@H](C(=O)N(C(=O)CC(=O)OC)c2ncc(Br)s2)C1**

conformer,shape,ΔE (kcal/mol)
1,N5-C6-C7-O8 -161°; C6-C7-N9-C10 9°; C7-N9-C10-O11 79°; N9-C10-C12-C13 152°; C10-C12-C13-O14 -92°,0.00
2,N5-C6-C7-O8 -17°; C6-C7-N9-C10 -141°; C7-N9-C10-O11 169°; N9-C10-C12-C13 170°; C10-C12-C13-O14 -88°,0.07
3,N5-C6-C7-O8 133°; C6-C7-N9-C10 -8°; C7-N9-C10-O11 -57°; N9-C10-C12-C13 -172°; C10-C12-C13-O14 -105°,1.90
4,N5-C6-C7-O8 -16°; C6-C7-N9-C10 -141°; C7-N9-C10-O11 172°; N9-C10-C12-C13 170°; C10-C12-C13-O14 -93°,3.07

**CC(C)(CO)C(N)=O**

conformer,shape,ΔE (kcal/mol)
1,C1-C2-C4-O5 179°; C2-C4-O5-H17 66°; C1-C2-C6-N7 -58°; C2-C6-N7-H18 -4°; hydrogen bond O5-H···O8 2.04 Å,0.00
2,C1-C2-C4-O5 176°; C2-C4-O5-H17 -69°; C1-C2-C6-N7 143°; C2-C6-N7-H18 9°; hydrogen bond N7-H···O5 1.99 Å,0.68
3,C1-C2-C4-O5 172°; C2-C4-O5-H17 -177°; C1-C2-C6-N7 149°; C2-C6-N7-H18 9°; hydrogen bond N7-H···O5 1.98 Å,1.05
4,C1-C2-C4-O5 177°; C2-C4-O5-H17 64°; C1-C2-C6-N7 -162°; C2-C6-N7-H18 23°,2.12
5,C1-C2-C4-O5 -60°; C2-C4-O5-H17 -180°; C1-C2-C6-N7 62°; C2-C6-N7-H18 -179°,3.43

**C=CO[C@H](/C=C/[S@](C)=O)CO**

conformer,shape,ΔE (kcal/mol)
1,C1-C2-O3-C4 174°; C2-O3-C4-C5 -74°; O3-C4-C5-C6 -8°; C5-C6-S7-C8 116°; O3-C4-C10-O11 59°,0.00
2,C1-C2-O3-C4 -11°; C2-O3-C4-C5 -141°; O3-C4-C5-C6 0°; C5-C6-S7-C8 118°; O3-C4-C10-O11 -67°,0.36
3,C1-C2-O3-C4 6°; C2-O3-C4-C5 -80°; O3-C4-C5-C6 -10°; C5-C6-S7-C8 -122°; O3-C4-C10-O11 -63°,0.39
4,C1-C2-O3-C4 0°; C2-O3-C4-C5 -75°; O3-C4-C5-C6 142°; C5-C6-S7-C8 113°; O3-C4-C10-O11 -175°,0.42
5,C1-C2-O3-C4 1°; C2-O3-C4-C5 -157°; O3-C4-C5-C6 3°; C5-C6-S7-C8 121°; O3-C4-C10-O11 -171°,0.82

**C=CO[C@H](/C=C\[S@](C)=O)CO**

conformer,shape,ΔE (kcal/mol)
1,C1-C2-O3-C4 -166°; C2-O3-C4-C5 -159°; O3-C4-C5-C6 157°; C5-C6-S7-C8 117°; O3-C4-C10-O11 179°; hydrogen bond O11-H···O9 1.86 Å,0.00
2,C1-C2-O3-C4 0°; C2-O3-C4-C5 -75°; O3-C4-C5-C6 158°; C5-C6-S7-C8 119°; O3-C4-C10-O11 61°,1.43
3,C1-C2-O3-C4 0°; C2-O3-C4-C5 -156°; O3-C4-C5-C6 155°; C5-C6-S7-C8 119°; O3-C4-C10-O11 60°,2.54
4,C1-C2-O3-C4 6°; C2-O3-C4-C5 -82°; O3-C4-C5-C6 -13°; C5-C6-S7-C8 -86°; O3-C4-C10-O11 -63°,3.53

**C=CO[C@H](/C=C\[S@@](C)=O)CO**

conformer,shape,ΔE (kcal/mol)
1,C1-C2-O3-C4 -2°; C2-O3-C4-C5 -155°; O3-C4-C5-C6 155°; C5-C6-S7-C8 -117°; O3-C4-C10-O11 179°; hydrogen bond O11-H···O9 1.94 Å,0.00
2,C1-C2-O3-C4 160°; C2-O3-C4-C5 -76°; O3-C4-C5-C6 156°; C5-C6-S7-C8 -117°; O3-C4-C10-O11 178°; hydrogen bond O11-H···O9 1.98 Å,0.71
3,C1-C2-O3-C4 5°; C2-O3-C4-C5 -77°; O3-C4-C5-C6 -25°; C5-C6-S7-C8 -171°; O3-C4-C10-O11 79°; hydrogen bond O11-H···O9 1.83 Å,0.91

**CC(=O)Nc1nnc(CN)[nH]1**

conformer,shape,ΔE (kcal/mol)
1,C1-C2-N4-C5 180°; C2-N4-C5-N6 -178°; N7-C8-C9-N10 144°; C8-C9-N10-H18 -72°; hydrogen bond N11-H···O3 2.13 Å,0.00
2,C1-C2-N4-C5 180°; C2-N4-C5-N6 -180°; N7-C8-C9-N10 0°; C8-C9-N10-H18 -57°; hydrogen bond N11-H···O3 2.06 Å,0.82
3,C1-C2-N4-C5 2°; C2-N4-C5-N6 2°; N7-C8-C9-N10 -148°; C8-C9-N10-H18 -166°,6.66
4,C1-C2-N4-C5 -3°; C2-N4-C5-N6 -172°; N7-C8-C9-N10 -149°; C8-C9-N10-H18 76°,7.55